# Bond lengths and angles, calculated (gas phase, atoms numbered as in the SMILES, hydrogens last)

## COc1ccc(C(O)(O)CB(O)O)cc1

bond: length (Å)
- C1-O2: 1.415
- O2-C3: 1.357
- C3:C4: 1.391
- C4:C5: 1.394
- C5:C6: 1.390
- C6-C7: 1.517
- C7-O8: 1.408
- C7-O9: 1.426
- C7-C10: 1.519
- C10-B11: 1.586
- B11-O12: 1.359
- B11-O13: 1.364
- C6:C14: 1.399
- C14:C15: 1.383
- C15:C3: 1.397

angle: value (degrees)
- C1-O2-C3: 116.9
- O2-C3-C4: 124.5
- O2-C3-C15: 115.8
- C4-C3-C15: 119.7
- C3-C4-C5: 119.5
- C4-C5-C6: 121.3
- C5-C6-C7: 120.8
- C5-C6-C14: 118.4
- C7-C6-C14: 120.8
- C6-C7-O8: 111.0
- C6-C7-O9: 109.9
- C6-C7-C10: 113.0
- O8-C7-O9: 110.3
- O8-C7-C10: 106.3

## COc1ccc(C(O)(O)C[C@H]2CO2)cc1

bond: length (Å)
- C1-O2: 1.414
- O2-C3: 1.360
- C3:C4: 1.391
- C4:C5: 1.395
- C5:C6: 1.387
- C6-C7: 1.515
- C7-O8: 1.400
- C7-O9: 1.416
- C7-C10: 1.531
- C10-C11: 1.501
- C11-C12: 1.461
- C12-O13: 1.432
- C6:C14: 1.398
- C14:C15: 1.383
- C15:C3: 1.397
- O13-C11: 1.444

angle: value (degrees)
- C1-O2-C3: 116.8
- O2-C3-C4: 124.5
- O2-C3-C15: 115.7
- C4-C3-C15: 119.8
- C3-C4-C5: 119.6
- C4-C5-C6: 121.1
- C5-C6-C7: 121.5
- C5-C6-C14: 118.7
- C7-C6-C14: 119.8
- C6-C7-O8: 107.7
- C6-C7-O9: 111.1
- C6-C7-C10: 111.1
- O8-C7-O9: 110.8
- O8-C7-C10: 111.1

## COc1ccc(C(O)(O)CO)cc1

bond: length (Å)
- C1-O2: 1.414
- O2-C3: 1.358
- C3:C4: 1.396
- C4:C5: 1.383
- C5:C6: 1.397
- C6-C7: 1.508
- C7-O8: 1.398
- C7-O9: 1.419
- C7-C10: 1.524
- C10-O11: 1.416
- C6:C12: 1.389
- C12:C13: 1.394
- C13:C3: 1.392

angle: value (degrees)
- C1-O2-C3: 117.0
- O2-C3-C4: 115.8
- O2-C3-C13: 124.4
- C4-C3-C13: 119.8
- C3-C4-C5: 120.2
- C4-C5-C6: 120.6
- C5-C6-C7: 121.1
- C5-C6-C12: 118.8
- C7-C6-C12: 120.0
- C6-C7-O8: 108.8
- C6-C7-O9: 111.9
- C6-C7-C10: 111.7
- O8-C7-O9: 110.3
- O8-C7-C10: 109.9

## COc1ccc(C(O)(O)CS(C)(=O)=O)cc1

bond: length (Å)
- C1-O2: 1.415
- O2-C3: 1.357
- C3:C4: 1.391
- C4:C5: 1.395
- C5:C6: 1.387
- C6-C7: 1.515
- C7-O8: 1.418
- C7-O9: 1.389
- C7-C10: 1.534
- C10-S11: 1.783
- S11-C12: 1.761
- S11=O13: 1.432
- S11=O14: 1.443
- C6:C15: 1.398
- C15:C16: 1.382
- C16:C3: 1.397

angle: value (degrees)
- C1-O2-C3: 116.9
- O2-C3-C4: 124.5
- O2-C3-C16: 115.7
- C4-C3-C16: 119.8
- C3-C4-C5: 119.6
- C4-C5-C6: 120.9
- C5-C6-C7: 121.4
- C5-C6-C15: 118.8
- C7-C6-C15: 119.7
- C6-C7-O8: 111.0
- C6-C7-O9: 108.1
- C6-C7-C10: 109.1
- O8-C7-O9: 111.2
- O8-C7-C10: 105.4